## Geometry, computed (isolated molecules, Å, at the energy minimum)

### CC(C)(C)[C@@H]1C=C[C@H](S(C)(=O)=O)C=C1, C11H18O2S

32
C11H18O2S
H -1.121 -0.139 2.215
H -1.344 -2.698 -2.765
H 0.791 -0.837 2.879
H -0.968 1.690 -2.421
H -2.965 -0.560 0.748
C 2.667 1.184 0.816
C -0.968 1.289 -1.416
H -1.058 -2.275 -1.051
H 2.520 -1.517 0.507
C -2.177 0.514 -1.005
H 2.762 1.387 -0.249
C -2.110 0.002 0.396
C 1.479 0.272 1.125
C 1.538 -0.092 2.609
H 2.576 2.137 1.341
O -2.549 -0.238 -3.486
H 0.762 -1.681 0.505
H 0.177 1.913 1.472
C 0.147 1.026 0.822
H 0.880 2.116 -0.960
C -1.072 0.236 1.201
H -0.242 -1.351 -2.357
H -3.082 1.116 -1.148
C 1.585 -0.999 0.288
C -1.137 -1.892 -2.064
H 1.385 0.789 3.235
C 0.059 1.512 -0.595
H 2.516 -0.508 2.849
H 1.568 -0.770 -0.778
S -2.530 -0.815 -2.172
O -3.680 -1.520 -1.683
H 3.592 0.709 1.142

Rotational constants (GHz): 1.339, 0.355, 0.350

### CC(C)[C@H]1CCC[C@H]2C[C@@H](OC(=O)C3CC3)CCC[C@H]2N1, C18H31NO2

52
C18H31NO2
O -3.061 0.454 1.939
H -6.744 1.000 0.891
C 4.153 -1.252 -0.951
C -1.906 1.085 1.332
H -0.490 1.742 -0.690
H 4.928 -1.431 -2.970
H -1.950 -0.401 -0.169
H -2.271 1.897 0.701
C 1.258 1.180 1.632
C -1.189 0.076 0.450
C 5.254 -1.081 -1.990
H 4.574 -0.962 0.020
H -1.088 0.155 -2.298
C 2.265 -0.544 -2.516
C -1.103 1.636 2.491
H 1.084 0.255 2.191
H -0.937 0.829 3.209
H 1.267 1.373 -2.681
H 5.554 -0.037 -2.086
N 2.057 -0.357 -0.062
H 6.134 -1.661 -1.711
C 1.254 0.852 0.139
C -0.152 0.722 -0.474
H -7.376 0.161 2.394
H -1.709 2.390 2.995
H 0.650 2.740 2.971
C -6.670 0.172 1.579
C -4.169 0.399 1.185
H 4.559 -3.325 -0.508
H 3.421 -3.097 -1.827
H 0.691 0.142 -3.777
H 2.269 1.507 1.886
H 0.118 2.998 1.329
H 2.972 -0.372 -3.330
H -5.046 -0.637 2.889
H 2.893 -2.842 -0.165
H -5.952 -1.160 -0.019
C 2.982 -0.288 -1.197
H -6.567 -2.040 1.467
H -0.731 -0.709 1.057
C 1.019 0.309 -2.750
O -4.257 0.858 0.070
H 1.965 -1.594 -2.562
C -5.268 -0.295 1.891
H 2.608 -0.514 0.774
C -6.193 -1.127 1.032
H 1.742 1.693 -0.374
C -0.132 -0.035 -1.805
H -0.099 -1.107 -1.591
C 0.246 2.229 2.096
H 3.416 0.725 -1.253
C 3.726 -2.714 -0.854

Rotational constants (GHz): 0.652, 0.126, 0.118

### CC(C)[C@H]1CCC[C@H]2C[C@@H](OC(=O)C3CC3)CCC[C@@H]2N1, C18H31NO2

52
C18H31NO2
C -1.570 -0.699 1.450
H -1.588 1.085 2.629
C 0.863 1.017 0.136
H 1.159 -2.365 0.105
H -0.541 -6.274 4.608
C 0.703 -1.467 0.523
C -0.647 -1.859 1.099
H -0.454 1.771 -1.872
H 2.274 4.351 -1.789
H -1.670 3.370 -3.234
O -0.333 -2.606 2.302
C -0.870 0.532 2.021
H 0.172 -0.345 -3.229
H 2.293 1.837 -3.151
C 1.547 4.495 -2.588
C -1.245 -3.511 2.691
H -1.171 -2.535 0.424
C 0.636 -0.357 -0.539
H 0.832 1.791 -4.114
H 1.712 -1.690 -1.826
H -1.000 4.973 -3.537
H -2.947 -4.323 4.562
H -1.150 1.745 0.277
C -1.950 -4.585 4.881
H -0.071 0.227 2.703
C 1.249 1.507 -3.146
H -1.764 -6.060 3.259
O -2.269 -3.745 2.093
H -0.030 2.426 1.436
H -0.368 -0.370 -0.981
H -2.312 -1.083 2.151
C -0.332 1.492 0.961
C -1.239 -5.630 4.097
C -0.836 -4.182 3.944
C 1.623 -0.611 -1.686
H 1.706 0.884 0.822
H 2.252 2.015 -0.962
H -0.352 3.580 -4.389
H 1.346 -1.154 1.348
H 1.998 4.181 -3.531
N 1.267 2.103 -0.756
C -0.747 3.918 -3.430
H 0.103 -3.861 4.366
C 1.195 -0.013 -3.028
C 0.264 3.723 -2.306
H -2.125 -0.413 0.554
H 1.816 -0.443 -3.816
H 2.622 -0.258 -1.408
H 1.340 5.562 -2.663
H -1.748 -4.503 5.937
H -0.168 4.119 -1.384
C 0.527 2.237 -2.014

Rotational constants (GHz): 0.871, 0.116, 0.111

### CC(C)[C@H]1CCC[C@@H]2C[C@H](OC(=O)C3CC3)CCC[C@H]2N1, C18H31NO2

52
C18H31NO2
C -0.521 -4.504 0.554
C -0.044 -3.093 0.183
H -1.928 3.282 1.363
H -1.347 -0.742 2.540
H 1.324 -1.805 -2.762
O 0.561 4.192 -1.888
H 0.227 -6.527 0.666
C -0.763 2.545 -0.236
C 0.793 4.275 -0.705
H -2.597 -0.241 1.410
H 3.068 5.001 -1.873
C 0.527 -3.048 -1.233
H -0.285 -0.141 -2.865
C -0.969 -4.588 2.013
C 0.562 -5.552 0.313
H 1.296 6.714 -1.652
H -1.253 -1.478 -2.273
H 1.862 5.174 0.966
H -0.180 1.472 2.174
C -0.835 0.041 -0.809
C -1.726 2.308 0.915
C 1.767 5.214 -0.106
C 1.931 6.548 -0.796
H 0.817 -5.650 -0.740
C -1.245 1.325 1.981
H 1.472 -5.296 0.860
C -0.429 -0.811 -2.015
H 0.839 1.163 -0.019
H -0.185 -3.542 -1.902
H -2.674 1.953 0.507
C -0.731 -0.753 0.504
C -1.532 -0.138 1.647
H -1.377 -4.731 -0.089
N -1.151 -2.145 0.329
H 3.920 5.656 -0.388
C 0.008 1.321 -0.712
C 0.826 -1.661 -1.801
H 1.446 -3.634 -1.251
H 0.770 -2.830 0.884
H 0.328 -0.738 0.804
H -1.239 -5.613 2.266
H -1.695 -2.413 1.136
H -0.158 -4.284 2.677
H 0.449 1.564 -1.678
H -1.838 -3.970 2.236
C 2.997 5.518 -0.929
H 2.113 7.400 -0.161
H -1.757 1.555 2.917
H -1.297 2.993 -1.074
O 0.195 3.529 0.236
H -1.885 0.314 -0.956
H 1.545 -1.134 -1.167

Rotational constants (GHz): 0.688, 0.126, 0.116

### N#C[C@H]1CCC[C@H](N)N1, C6H11N3

20
C6H11N3
H 2.636 0.362 0.251
H -2.491 -0.267 1.930
N -1.011 2.207 -2.099
H -1.364 -1.429 2.150
H 1.384 1.528 -0.133
C -0.742 0.060 0.932
H -0.559 -0.902 -2.301
H 0.948 0.590 2.116
N -1.009 -0.730 -0.283
H -2.006 -0.731 -0.463
C -0.296 -0.256 -1.463
C -0.687 1.125 -1.844
C 0.745 -0.010 1.231
C 1.572 0.465 0.041
H -1.025 1.111 0.784
H 1.744 0.052 -2.083
H 0.992 -1.049 1.465
H 1.463 -1.375 -1.077
C 1.209 -0.322 -1.210
N -1.501 -0.431 2.056

Rotational constants (GHz): 2.323, 1.415, 1.137

### CN(/C=C/C=O)Cc1ccc([N+](=O)[O-])cc1, C11H12N2O3

28
C11H12N2O3
H 1.161 -1.502 1.312
H 0.131 -2.667 2.164
C -1.316 -0.430 2.088
O -0.999 0.710 5.432
C -1.384 0.544 4.291
C 0.434 0.808 -0.491
H -2.164 0.205 1.850
O 2.413 1.850 -4.610
O 3.005 2.956 -2.843
H -1.550 -1.915 -0.786
H 0.730 0.195 -4.298
H 1.950 2.316 -0.802
H 0.309 -2.765 0.406
H -2.304 -0.431 -0.226
C -0.362 -0.167 -1.092
N 2.346 2.101 -3.416
H 0.364 0.981 0.575
C -1.356 -0.969 -0.278
H -0.859 -1.152 -2.934
C 1.324 1.558 -1.247
H -2.259 1.108 3.911
C 0.237 -2.084 1.251
N -0.925 -1.240 1.075
C 0.629 0.353 -3.237
H 0.077 -0.933 3.643
C -0.780 -0.356 3.331
C 1.403 1.316 -2.609
C -0.252 -0.389 -2.464

Rotational constants (GHz): 1.118, 0.210, 0.186